**Geometry (calculated, gas phase, Å, at the energy minimum)**

22
C8H10ClNOS
C -0.6465 0.7276 0.1219
H -1.9906 0.2376 -1.4606
C 1.2704 -3.0646 0.3408
S 2.5218 0.6192 1.1566
C -2.0471 0.5771 -0.4278
N -0.5983 -1.6579 -0.1188
C 1.4587 -0.6799 0.6330
C 2.0232 -1.9558 0.6826
C -0.4234 2.8786 -0.9011
H 1.6931 -4.0578 0.3780
H 1.7814 1.6329 0.7066
H -0.8432 3.3333 -0.0039
H 3.0546 -2.0640 0.9903
H -0.6750 -3.6962 -0.3408
Cl -0.8427 1.3592 1.8497
O 0.1443 1.6082 -0.6026
H -1.1893 2.7956 -1.6705
C -0.0421 -2.8657 -0.0588
C 0.1159 -0.5846 0.2205
H -2.5920 -0.1599 0.1497
H -2.5680 1.5291 -0.3730
H 0.3948 3.4879 -1.2717

Structure: CO[C@](C)(Cl)c1ncccc1S

35
C13H18F2OS
H 0.5992 1.8495 0.7217
C -2.2381 0.4695 2.3593
O 1.3539 -0.6429 -1.2799
H 0.8044 -3.9385 2.0393
H 2.1672 1.4224 0.0056
C 0.1937 -3.0493 2.1058
C -0.5582 2.6337 -1.6534
C -0.0597 -2.3028 0.9623
H 1.6255 -2.2542 -2.4486
H 1.3960 2.4130 -3.5869
H -1.5245 2.3661 -1.2320
C 0.2625 1.4101 -2.0539
C -0.8390 -1.1469 1.0324
C -0.3461 -2.6615 3.3270
H -0.3040 0.8680 -2.8167
C 1.1923 1.0396 0.3044
H 2.2449 1.0262 -2.8924
H -0.0204 3.2413 -0.9256
H -0.7311 3.2543 -2.5321
H -1.8531 1.3062 1.7812
H -1.5536 -1.2074 4.3476
H 1.1015 -0.8183 -3.3438
H 2.1168 2.5309 -1.9880
H -0.0676 -1.7144 -2.3476
H 1.3469 0.2831 1.0703
C 0.5047 0.4181 -0.8948
H 0.3486 -2.6066 0.0109
H -0.1594 -3.2471 4.2156
F -2.3702 0.8687 3.6519
F -3.4949 0.1990 1.9069
C 0.9712 -1.3873 -2.4218
C -1.3782 -0.7575 2.2656
C 1.5871 1.8621 -2.6666
S -1.1851 -0.2066 -0.4276
C -1.1333 -1.5205 3.4038

Structure: CO[C@](C)(Sc1ccccc1C(F)F)C(C)C

25
C8H7F3N4O3
H -0.5110 -1.8967 2.0983
N 1.4404 0.6820 -0.1755
N 2.3772 1.6108 -0.3041
C 0.0764 0.9802 0.2113
F 5.0839 1.1945 -2.2834
H -4.1372 -2.6447 1.2187
H -3.0532 -0.3560 -1.4419
C -0.6499 -0.1757 0.7574
H -3.7727 -2.2827 -0.4790
H -4.5555 -1.0549 0.5518
F 4.7792 2.7462 -0.8193
F 5.6734 0.8733 -0.2406
C -3.8349 -1.8688 0.5254
C -1.9288 -0.4287 0.3646
H -2.0328 1.0647 -1.1575
C 4.7490 1.4354 -1.0159
O -0.3326 2.0922 0.0415
O -2.5525 -1.4415 0.9815
H -3.5172 0.8489 -0.2422
C 3.3899 0.8803 -0.7147
N 3.0907 -0.4364 -0.8493
N 1.8476 -0.5474 -0.4986
C 0.0052 -0.9734 1.8089
O 1.0346 -0.6284 2.3486
C -2.6692 0.3271 -0.6860

Structure: CO/C(C)=C(\C=O)C(=O)n1nnc(C(F)(F)F)n1

26
C7H11N5O3
O 0.5670 1.0258 1.4385
N 0.7277 -0.8336 -0.6999
C -0.8928 -0.6618 2.2287
H -1.9292 -0.9935 2.2647
C 2.3681 -2.0204 -2.0037
C -0.7824 0.6158 1.4193
H 2.5045 -2.4543 -2.9798
O 3.1640 -1.5693 0.0926
H 0.1447 3.0546 1.4404
H -0.2813 -1.4451 1.7855
H 2.2806 -1.1537 0.1594
C -0.4577 -0.2993 -0.9880
C 0.7474 2.3191 0.9002
H -4.0011 1.6035 0.0474
C -0.7251 -0.5542 -2.3487
H 1.7996 2.5630 1.0076
O -3.1999 1.3897 0.5311
H -1.4051 1.3935 1.8660
H -0.5424 -0.4748 3.2410
H 0.4789 2.3559 -0.1602
N 3.3098 -2.1263 -1.1490
C -1.2804 0.3965 0.0025
N 0.2879 -1.2295 -2.8709
N 1.1299 -1.3744 -1.8478
H -1.5814 -0.2796 -2.9355
N -2.4313 0.7522 -0.4413

Structure: CO[C@H](C)/C(=N\O)c1cnn(/C=N\O)n1